Computed conformers of C[C@@H]1N[C@H]1OC(F)(F)F (isolated molecules, atoms numbered as in the SMILES, hydrogens last, machine-learned potential, ±0.4 kJ/mol)

conformer  shape                               relative energy (kJ/mol)
1          N3-C4-O5-C6 160°; C4-O5-C6-F7 58°   0.00
2          N3-C4-O5-C6 156°; C4-O5-C6-F7 -63°  0.03